Calculated proton affinities (gas phase, 298.15 K, ±0.5 kcal/mol):

N#CN1CCC(Cc2ccccc2)CC1:

ion formed: atom, proton affinity (kcal/mol)
[NH+]#CN1CCC(Cc2ccccc2)CC1: N, 210.6
N#C[NH+]1CCC(Cc2ccccc2)CC1: N, 199.1

O=C(O)CC(=O)O[SiH3]:

O=C(O)CC(=[OH+])O[SiH3]: O, 204.3
O=C(CC(O)=[OH+])O[SiH3]: O, 198.0

COC(C)OC(C)=O:

COC(C)OC(C)=[OH+]: O, 202.7